**Computed reaction thermochemistry (gas phase, 298.15 K, ±1.8 to 4 kJ/mol)**

{"reaction": "FC(Br)CCS → FC=CCS + Br", "type": "loss of hydrogen bromide", "reaction_enthalpy_kj_per_mol": 72.3, "delta_g_kj_per_mol": 25.6}
{"reaction": "FC(Br)CCc1ccc(C(F)(F)F)cc1 + Cl → FC(Cl)CCc1ccc(C(F)(F)F)cc1 + Br", "type": "exchange of bromine for chlorine", "reaction_enthalpy_kj_per_mol": 3.4, "delta_g_kj_per_mol": 2.4}
{"reaction": "FC(F)(F)C(Br)CCc1ccc(Cl)cc1 + ClCl → FC(F)(F)C(Br)CCc1ccc(Cl)cc1Cl + Cl", "type": "chlorination of the aromatic ring", "reaction_enthalpy_kj_per_mol": -122.5, "delta_g_kj_per_mol": -118.7}
{"reaction": "FC(F)(F)OC(Br)CCC1CCC1 + [H][H] → CCC(C)CCC(Br)OC(F)(F)F", "type": "opening of the four-membered ring with hydrogen", "reaction_enthalpy_kj_per_mol": -143.6, "delta_g_kj_per_mol": -113.2}
{"reaction": "FC(F)(F)OCCC(Br)C(F)(F)F + ClCl → FC(F)(F)OCC(Cl)C(Br)C(F)(F)F + Cl", "type": "chlorination of a saturated carbon", "reaction_enthalpy_kj_per_mol": -101.2, "delta_g_kj_per_mol": -98.1}
{"reaction": "FC(F)(F)c1ccc(C(Br)CCCCl)cc1 + ClCl → FC(F)(F)c1ccc(C(Br)CCCCl)cc1Cl + Cl", "type": "chlorination of the aromatic ring", "reaction_enthalpy_kj_per_mol": -108.3, "delta_g_kj_per_mol": -104.3}
{"reaction": "FC(F)C(Br)CCBr + Cl → FC(F)C(Br)CCCl + Br", "type": "exchange of bromine for chlorine", "reaction_enthalpy_kj_per_mol": 11.2, "delta_g_kj_per_mol": 10.4}
{"reaction": "FC(F)C(Br)CCc1cccs1 + ClCl → FC(F)C(Br)CCc1sccc1Cl + Cl", "type": "chlorination of the aromatic ring", "reaction_enthalpy_kj_per_mol": -119.1, "delta_g_kj_per_mol": -115.8}
{"reaction": "FC(F)CCC(Br)C1CO1 + ClCl → FC(F)C(Cl)CC(Br)C1CO1 + Cl", "type": "chlorination of a saturated carbon", "reaction_enthalpy_kj_per_mol": -116.8, "delta_g_kj_per_mol": -112.7}
{"reaction": "FCCCC(S)Br + ClCl → FCC(Cl)CC(S)Br + Cl", "type": "chlorination of a saturated carbon", "reaction_enthalpy_kj_per_mol": -120.9, "delta_g_kj_per_mol": -118.1}
{"reaction": "Fc1ccc(C(Br)CCC(F)(F)F)cc1 + ClCl → Fc1ccc(C(Br)C(Cl)CC(F)(F)F)cc1 + Cl", "type": "chlorination of a saturated carbon", "reaction_enthalpy_kj_per_mol": -109.3, "delta_g_kj_per_mol": -104.4}
{"reaction": "Fc1ccc(C(Br)CCc2ccc(Cl)cc2)cc1 + C → CCCc1ccc(Cl)cc1 + Fc1ccc(CBr)cc1", "type": "exchange of groups with methane", "reaction_enthalpy_kj_per_mol": 27.1, "delta_g_kj_per_mol": 9.3}